Conformers, computed (isolated molecules, atoms numbered as in the SMILES, hydrogens last, ±0.1 kcal/mol):

**N#C[C@@]12CS[C@@H]1CN[C@H]1C[C@@H]1C2**

conformer,shape,energy above the lowest (kcal/mol)
1,differs in other angles,0.00
2,differs in other angles,1.00
3,differs in other angles,2.85

**N#C[C@@]12CS[C@H]1CN[C@@H]1C[C@@H]1C2**

conformer,shape,energy above the lowest (kcal/mol)
1,differs in other angles,0.00
2,differs in other angles,1.73

**N#C[C@@]12S[C@@H](CCC(N)=O)C[C@@H]1CC[C@@]2(CN)[N+](=O)[O-]**

conformer,shape,energy above the lowest (kcal/mol)
1,S4-C5-C6-C7 52°; C5-C6-C7-C8 -87°; C6-C7-C8-N9 147°; C7-C8-N9-H26 -23°; C14-C15-C16-N17 62°,0.00
2,S4-C5-C6-C7 63°; C5-C6-C7-C8 86°; C6-C7-C8-N9 -143°; C7-C8-N9-H26 18°; C14-C15-C16-N17 59°,0.78
3,S4-C5-C6-C7 179°; C5-C6-C7-C8 57°; C6-C7-C8-N9 95°; C7-C8-N9-H26 179°; C14-C15-C16-N17 61°,2.06
4,S4-C5-C6-C7 -61°; C5-C6-C7-C8 -172°; C6-C7-C8-N9 -149°; C7-C8-N9-H26 8°; C14-C15-C16-N17 61°,2.37
5,S4-C5-C6-C7 -178°; C5-C6-C7-C8 65°; C6-C7-C8-N9 -164°; C7-C8-N9-H26 -10°; C14-C15-C16-N17 62°,2.78